Tautomeric equilibria (calculated, gas phase, 298.15 K, from a machine-learned potential, ±0.5 kcal/mol):

{"tautomer_a": "CC(=O)Oc1cc(C)cc(C(N)=O)c1", "tautomer_b": "CC(=O)Oc1cc(C)cc(C(=N)O)c1", "delta_h_a_to_b_kcal_per_mol": 11.9, "delta_g_a_to_b_kcal_per_mol": 12.1, "b_at_equilibrium": "<1"}
{"tautomer_a": "CC(=O)Oc1cc(C)cc(C(N)=O)c1", "tautomer_b": "C=C(O)Oc1cc(C)cc(C(=N)O)c1", "delta_h_a_to_b_kcal_per_mol": 36.4, "delta_g_a_to_b_kcal_per_mol": 37.2, "b_at_equilibrium": "<1"}
{"tautomer_a": "CC(=O)Oc1cc(C)cc(C(N)=O)c1", "tautomer_b": "C=C(O)Oc1cc(C)cc(C(N)=O)c1", "delta_h_a_to_b_kcal_per_mol": 25.0, "delta_g_a_to_b_kcal_per_mol": 25.4, "b_at_equilibrium": "<1"}
{"tautomer_a": "Cc1nccn1C(F)F", "tautomer_b": "C=C1NC=CN1C(F)F", "delta_h_a_to_b_kcal_per_mol": 24.3, "delta_g_a_to_b_kcal_per_mol": 24.0, "b_at_equilibrium": "<1"}
{"tautomer_a": "O=C(O)c1cc(C2CC2)n[nH]1", "tautomer_b": "O=C(O)C1C=C(C2CC2)N=N1", "delta_h_a_to_b_kcal_per_mol": 32.2, "delta_g_a_to_b_kcal_per_mol": 31.8, "b_at_equilibrium": "<1"}
{"tautomer_a": "O=C(O)c1cc(C2CC2)n[nH]1", "tautomer_b": "OC(O)=C1C=C(C2CC2)N=N1", "delta_h_a_to_b_kcal_per_mol": 32.7, "delta_g_a_to_b_kcal_per_mol": 32.8, "b_at_equilibrium": "<1"}
{"tautomer_a": "O=C(O)c1cc(C2CC2)n[nH]1", "tautomer_b": "O=C(O)c1cc(C2CC2)[nH]n1", "delta_h_a_to_b_kcal_per_mol": 1.8, "delta_g_a_to_b_kcal_per_mol": 1.8, "b_at_equilibrium": 4}
{"tautomer_a": "O=C(OCC1CC1)C(O)S", "tautomer_b": "O=C(S)C(O)OCC1CC1", "delta_h_a_to_b_kcal_per_mol": 9.1, "delta_g_a_to_b_kcal_per_mol": 8.8, "b_at_equilibrium": "<1"}
{"tautomer_a": "O=C(OCC1CC1)C(O)S", "tautomer_b": "OC(=S)C(O)OCC1CC1", "delta_h_a_to_b_kcal_per_mol": 13.4, "delta_g_a_to_b_kcal_per_mol": 13.5, "b_at_equilibrium": "<1"}
{"tautomer_a": "O=C(OCC1CC1)C(O)S", "tautomer_b": "OC(S)=C(O)OCC1CC1", "delta_h_a_to_b_kcal_per_mol": 28.0, "delta_g_a_to_b_kcal_per_mol": 27.8, "b_at_equilibrium": "<1"}
{"tautomer_a": "CC(=O)Oc1ccc(N)nn1", "tautomer_b": "CC(=O)Oc1ccc(=N)[nH]n1", "delta_h_a_to_b_kcal_per_mol": 8.2, "delta_g_a_to_b_kcal_per_mol": 8.2, "b_at_equilibrium": "<1"}
{"tautomer_a": "CC(=O)Oc1ccc(N)nn1", "tautomer_b": "C=C(O)Oc1ccc(=N)[nH]n1", "delta_h_a_to_b_kcal_per_mol": 31.5, "delta_g_a_to_b_kcal_per_mol": 32.3, "b_at_equilibrium": "<1"}
{"tautomer_a": "CC(=O)Oc1ccc(N)nn1", "tautomer_b": "C=C(O)Oc1ccc(N)nn1", "delta_h_a_to_b_kcal_per_mol": 20.9, "delta_g_a_to_b_kcal_per_mol": 22.0, "b_at_equilibrium": "<1"}
{"tautomer_a": "Cc1ccc(CN(C)C(=O)CC#N)cc1", "tautomer_b": "Cc1ccc(CN(C)C(O)=CC#N)cc1", "delta_h_a_to_b_kcal_per_mol": 12.6, "delta_g_a_to_b_kcal_per_mol": 13.0, "b_at_equilibrium": "<1"}
{"tautomer_a": "COC(=O)CCCCC(=O)OC", "tautomer_b": "COC(O)=CCCC=C(O)OC", "delta_h_a_to_b_kcal_per_mol": 52.0, "delta_g_a_to_b_kcal_per_mol": 52.0, "b_at_equilibrium": "<1"}
{"tautomer_a": "COC(=O)CCCCC(=O)OC", "tautomer_b": "COC(=O)CCCC=C(O)OC", "delta_h_a_to_b_kcal_per_mol": 23.8, "delta_g_a_to_b_kcal_per_mol": 24.5, "b_at_equilibrium": "<1"}
{"tautomer_a": "COC(=O)C1CC(N)CO1", "tautomer_b": "COC(O)=C1CC(N)CO1", "delta_h_a_to_b_kcal_per_mol": 25.1, "delta_g_a_to_b_kcal_per_mol": 24.3, "b_at_equilibrium": "<1"}